## Conformers, calculated (isolated molecules, atoms numbered as in the SMILES, hydrogens last, machine-learned potential, ±0.4 kJ/mol)

### CN[C@@]1(OC)CCNC[C@@H]1/N=C/c1cccc2ncccc12

conformer: shape | relative energy (kJ/mol)
- 1: C1-N2-C3-O4 39°; N2-C3-O4-C5 64°; C9-C10-N11-C12 105°; N11-C12-C13-C14 174°; N2 on C3 equatorial; O4 on C3 axial; N11 on C10 equatorial | 0.0
- 2: C1-N2-C3-O4 60°; N2-C3-O4-C5 60°; C9-C10-N11-C12 102°; N11-C12-C13-C14 -180°; N2 on C3 equatorial; O4 on C3 axial; N11 on C10 equatorial | 6.5
- 3: C1-N2-C3-O4 62°; N2-C3-O4-C5 62°; C9-C10-N11-C12 132°; N11-C12-C13-C14 175°; hydrogen bond N2-H···N8 2.26 Å | 11.7
- 4: C1-N2-C3-O4 59°; N2-C3-O4-C5 61°; C9-C10-N11-C12 102°; N11-C12-C13-C14 -11°; N2 on C3 equatorial; O4 on C3 axial; N11 on C10 equatorial | 15.6
- 5: C1-N2-C3-O4 -57°; N2-C3-O4-C5 -52°; C9-C10-N11-C12 109°; N11-C12-C13-C14 158° | 17.5

### CN[C@@]1(OC)CCNC[C@@H]1/N=C\c1cccc2ncccc12

- 1: C1-N2-C3-O4 -53°; N2-C3-O4-C5 -52°; C9-C10-N11-C12 113°; N11-C12-C13-C14 -66°; N2 on C3 equatorial; O4 on C3 axial; N11 on C10 equatorial | 0.0
- 2: C1-N2-C3-O4 -55°; N2-C3-O4-C5 -54°; C9-C10-N11-C12 112°; N11-C12-C13-C14 -59°; N2 on C3 axial; O4 on C3 equatorial; N11 on C10 axial | 5.2
- 3: C1-N2-C3-O4 -173°; N2-C3-O4-C5 64°; C9-C10-N11-C12 123°; N11-C12-C13-C14 -62°; N2 on C3 equatorial; O4 on C3 axial; N11 on C10 equatorial | 6.2
- 4: C1-N2-C3-O4 35°; N2-C3-O4-C5 66°; C9-C10-N11-C12 114°; N11-C12-C13-C14 57°; N2 on C3 equatorial; O4 on C3 axial; N11 on C10 equatorial | 7.1
- 5: C1-N2-C3-O4 -52°; N2-C3-O4-C5 -61°; C9-C10-N11-C12 82°; N11-C12-C13-C14 76°; N2 on C3 axial; O4 on C3 equatorial; N11 on C10 axial | 9.7

### CN[C@@]1(OC)CCNC[C@H]1/N=C\c1cccc2ncccc12

- 1: C1-N2-C3-O4 61°; N2-C3-O4-C5 62°; C9-C10-N11-C12 -110°; N11-C12-C13-C14 54°; N2 on C3 equatorial; O4 on C3 axial; N11 on C10 axial | 0.0
- 2: C1-N2-C3-O4 37°; N2-C3-O4-C5 67°; C9-C10-N11-C12 -137°; N11-C12-C13-C14 65°; N2 on C3 equatorial; O4 on C3 axial; N11 on C10 axial | 1.5
- 3: C1-N2-C3-O4 -47°; N2-C3-O4-C5 -57°; C9-C10-N11-C12 -108°; N11-C12-C13-C14 54°; N2 on C3 axial; O4 on C3 equatorial; N11 on C10 equatorial; hydrogen bond N2-H···N11 2.21 Å | 5.3

### C=CC[C@@H](C=C)CC(C=C)C=C

- 1: C1-C2-C3-C4 121°; C2-C3-C4-C5 172°; C3-C4-C5-C6 -116°; C3-C4-C7-C8 175°; C4-C7-C8-C9 174° | 0.0
- 2: C1-C2-C3-C4 119°; C2-C3-C4-C5 64°; C3-C4-C5-C6 -117°; C3-C4-C7-C8 175°; C4-C7-C8-C9 -63° | 0.5
- 3: C1-C2-C3-C4 8°; C2-C3-C4-C5 69°; C3-C4-C5-C6 -128°; C3-C4-C7-C8 174°; C4-C7-C8-C9 -63° | 5.8
- 4: C1-C2-C3-C4 9°; C2-C3-C4-C5 69°; C3-C4-C5-C6 -128°; C3-C4-C7-C8 175°; C4-C7-C8-C9 174° | 6.1
- 5: C1-C2-C3-C4 113°; C2-C3-C4-C5 -71°; C3-C4-C5-C6 125°; C3-C4-C7-C8 57°; C4-C7-C8-C9 180° | 7.0

### C=CC[C@@H](Cl)CCC(F)F

- 1: C1-C2-C3-C4 116°; C2-C3-C4-Cl5 64°; C3-C4-C6-C7 177°; C4-C6-C7-C8 -174°; C6-C7-C8-F9 60° | 0.0
- 2: C1-C2-C3-C4 -118°; C2-C3-C4-Cl5 -65°; C3-C4-C6-C7 173°; C4-C6-C7-C8 -180°; C6-C7-C8-F9 62° | 0.1
- 3: C1-C2-C3-C4 118°; C2-C3-C4-Cl5 172°; C3-C4-C6-C7 177°; C4-C6-C7-C8 -173°; C6-C7-C8-F9 -57° | 0.3
- 4: C1-C2-C3-C4 120°; C2-C3-C4-Cl5 177°; C3-C4-C6-C7 -57°; C4-C6-C7-C8 -176°; C6-C7-C8-F9 -62° | 1.0
- 5: C1-C2-C3-C4 -121°; C2-C3-C4-Cl5 65°; C3-C4-C6-C7 -177°; C4-C6-C7-C8 -53°; C6-C7-C8-F9 -54° | 2.3

### NC(=O)[C@@]1(C(F)(F)F)C[C@@H](OC(F)(F)F)OC[C@@H]1O

- 1: H20-N1-C2-O3 -169°; N1-C2-C4-C5 -71°; C2-C4-C5-F6 -44°; C9-C10-O11-C12 -147°; C10-O11-C12-F13 -174°; C2 on C4 equatorial; C5 on C4 axial; O11 on C10 equatorial; O19 on C18 equatorial; hydrogen bond O19-H···O3 2.16 Å | 0.0
- 2: H20-N1-C2-O3 -169°; N1-C2-C4-C5 -71°; C2-C4-C5-F6 -43°; C9-C10-O11-C12 -167°; C10-O11-C12-F13 167°; C2 on C4 equatorial; C5 on C4 axial; O11 on C10 equatorial; O19 on C18 equatorial; hydrogen bond O19-H···O3 2.17 Å | 1.0
- 3: H20-N1-C2-O3 -168°; N1-C2-C4-C5 -69°; C2-C4-C5-F6 59°; C9-C10-O11-C12 -173°; C10-O11-C12-F13 164°; C2 on C4 axial; C5 on C4 equatorial; O11 on C10 axial; O19 on C18 axial | 5.2
- 4: H20-N1-C2-O3 180°; N1-C2-C4-C5 87°; C2-C4-C5-F6 178°; C9-C10-O11-C12 -146°; C10-O11-C12-F13 -53°; C2 on C4 equatorial; C5 on C4 axial; O11 on C10 equatorial; O19 on C18 equatorial; hydrogen bond N1-H···O19 2.02 Å | 5.6
- 5: H20-N1-C2-O3 12°; N1-C2-C4-C5 74°; C2-C4-C5-F6 165°; C9-C10-O11-C12 -149°; C10-O11-C12-F13 63°; C2 on C4 axial; C5 on C4 equatorial; O11 on C10 axial; O19 on C18 axial; hydrogen bond O19-H···O16 2.26 Å | 7.3